Calculated enthalpies of homolysis of CC(=O)OCC(=O)NCF (gas phase, 298.15 K, machine-learned potential, ±0.02 eV)

| bond | radicals formed | enthalpy of homolysis (eV) |
| --- | --- | --- |
| N-H | CC(=O)OCC(=O)[N]CF + [H] | 4.749 |
| C-F | [CH2]NC(=O)COC(C)=O + [F] | 4.714 |
| C-N | CC(=O)OCC([NH])=O + [CH2]F | 4.417 |
| C-H | CC(=O)OCC(=O)N[CH]F + [H] | 4.295 |
| C-H | [CH2]C(=O)OCC(=O)NCF + [H] | 4.288 |
| C-O | C[C]=O + [O]CC(=O)NCF | 4.253 |
| C-N | CC(=O)OC[C]=O + [NH]CF | 4.191 |
| C-C | [CH3] + O=[C]OCC(=O)NCF | 4.139 |
| C-H | CC(=O)O[CH]C(=O)NCF + [H] | 4.000 |
| C-C | [CH2]OC(C)=O + O=[C]NCF | 3.759 |
| C-O | CC([O])=O + [CH2]C(=O)NCF | 3.637 |